**Bond lengths and angles (computed, gas phase, atoms numbered as in the SMILES, hydrogens last)**

**CCCOC(=O)OCC(C)=O**

| bond | length (Å) |
| --- | --- |
| C1-C2 | 1.521 |
| C2-C3 | 1.513 |
| C3-O4 | 1.443 |
| O4-C5 | 1.324 |
| C5=O6 | 1.204 |
| C5-O7 | 1.341 |
| O7-C8 | 1.413 |
| C8-C9 | 1.521 |
| C9-C10 | 1.503 |
| C9=O11 | 1.206 |

| angle | value (degrees) |
| --- | --- |
| C1-C2-C3 | 112.8 |
| C2-C3-O4 | 111.2 |
| C3-O4-C5 | 114.7 |
| O4-C5-O6 | 127.0 |
| O4-C5-O7 | 108.0 |
| O6-C5-O7 | 125.0 |
| C5-O7-C8 | 113.1 |
| O7-C8-C9 | 111.9 |
| C8-C9-C10 | 115.1 |
| C8-C9-O11 | 121.4 |
| C10-C9-O11 | 123.5 |

**CC(=O)CC[C@@H](C=O)NC(C)=O**

| bond | length (Å) |
| --- | --- |
| C1-C2 | 1.501 |
| C2=O3 | 1.213 |
| C2-C4 | 1.516 |
| C4-C5 | 1.519 |
| C5-C6 | 1.534 |
| C6-C7 | 1.506 |
| C7=O8 | 1.208 |
| C6-N9 | 1.443 |
| N9-C10 | 1.358 |
| C10-C11 | 1.507 |
| C10=O12 | 1.222 |

| angle | value (degrees) |
| --- | --- |
| C1-C2-O3 | 122.5 |
| C1-C2-C4 | 116.5 |
| O3-C2-C4 | 121.1 |
| C2-C4-C5 | 112.7 |
| C4-C5-C6 | 112.7 |
| C5-C6-C7 | 108.3 |
| C5-C6-N9 | 113.9 |
| C7-C6-N9 | 108.7 |
| C6-C7-O8 | 123.6 |
| C6-N9-C10 | 121.6 |
| N9-C10-C11 | 115.8 |
| N9-C10-O12 | 122.2 |
| C11-C10-O12 | 122.0 |